Electron affinities of radicals (calculated, gas phase, 298.15 K, ±1.8 kJ/mol)

radical	anion	electron affinity (kJ/mol)
C[C](O)C(=O)O	C[C-](O)C(=O)O	110.5
[C]#Cc1cc(C=C)no1	[C-]#Cc1cc(C=C)no1	359.5
CC(O)C([O])=O	CC(O)C(=O)[O-]	381.1